## Enthalpies of isomers of C11H15F3N2O, calculated (gas phase, 298.15 K, ±0.012 eV)

isomer: ΔH relative to the lowest isomer listed (eV)
- C[C@@H](C(F)(F)F)C(C)(C)[C@@H](O)c1ncccn1: 0.000
- C[C@@H](C(F)(F)F)C(C)(C)[C@H](O)c1ncccn1: 0.003